# Conformers of CS(=O)(=O)CC#Cc1ccc([N+](=O)[O-])cc1, calculated (gas phase, atoms numbered as in the SMILES, hydrogens last, ±0.1 kcal/mol)

conformer: shape | ΔE (kcal/mol)
1: C1-S2-C5-C6 59°; C10-C11-N12-O13 -1° | 0.00
2: C1-S2-C5-C6 180°; C10-C11-N12-O13 1° | 1.87
3: C1-S2-C5-C6 -180°; C10-C11-N12-O13 -180° | 1.98